Deprotonation enthalpies, computed (gas phase, 298.15 K, machine-learned potential, ±0.5 kcal/mol)

O=C1CCC(Cl)CC1Cl

ion formed,atom,deprotonation enthalpy (kcal/mol)
O=C1CCC(Cl)C[C-]1Cl,C,350.7
O=C1[CH-]CC(Cl)CC1Cl,C,352.5

O=CCCS

ion formed,atom,deprotonation enthalpy (kcal/mol)
O=CCC[S-],S,347.1
O=C[CH-]CS,C,355.3

CNc1nnc(NO)s1

ion formed,atom,deprotonation enthalpy (kcal/mol)
CNc1nnc([N-]O)s1,N,343.2
C[N-]c1nnc(NO)s1,N,345.9
CNc1nnc(N[O-])s1,O,351.8

C=CCNC=CF

ion formed,atom,deprotonation enthalpy (kcal/mol)
C=CC[N-]C=CF,N,366.7

CN(C)c1cccc(C(=O)OCC#N)c1

ion formed,atom,deprotonation enthalpy (kcal/mol)
CN(C)c1cccc(C(=O)O[CH-]C#N)c1,C,362.6

CC(=O)OC1CCC(=O)O1

ion formed,atom,deprotonation enthalpy (kcal/mol)
[CH2-]C(=O)OC1CCC(=O)O1,C,359.9
CC(=O)OC1C[CH-]C(=O)O1,C,361.8